Isomers, calculated (gas phase, 298.15 K, ±1 kJ/mol)

**C8H11NO2**

| isomer | ΔH relative to the lowest isomer listed (kJ/mol) |
| --- | --- |
| C=C(/C=C/[N+](=O)[O-])C1CCC1 | 0 |
| C=C(/C=C\[N+](=O)[O-])C1CCC1 | 25 |

**C11H10N2O2**

| isomer | ΔH relative to the lowest isomer listed (kJ/mol) |
| --- | --- |
| C#CCC/N=C/c1ccc([N+](=O)[O-])cc1 | 0 |
| C#CCC/N=C\c1ccc([N+](=O)[O-])cc1 | 26 |